**Conformers (computed, gas phase, atoms numbered as in the SMILES, hydrogens last, from a machine-learned potential, ±0.4 kJ/mol)**

**CC(=O)O[C@H]1CC[C@@H](S(C)(=O)=O)CC1**

conformer,shape,energy above the lowest (kJ/mol)
1,C1-C2-O4-C5 -179°; C2-O4-C5-C6 80°; C7-C8-S9-C10 -62°; O4 on C5 axial; S9 on C8 equatorial,0.00
2,C1-C2-O4-C5 -179°; C2-O4-C5-C6 81°; C7-C8-S9-C10 -65°; O4 on C5 equatorial; S9 on C8 axial,5.56
3,C1-C2-O4-C5 -180°; C2-O4-C5-C6 81°; C7-C8-S9-C10 54°; O4 on C5 equatorial; S9 on C8 axial,15.48
4,C1-C2-O4-C5 -179°; C2-O4-C5-C6 159°; C7-C8-S9-C10 -178°,20.04
5,C1-C2-O4-C5 179°; C2-O4-C5-C6 -65°; C7-C8-S9-C10 52°; O4 on C5 equatorial; S9 on C8 axial,20.55

**CCOC(=O)Cc1cc(Cl)c2nc[nH]c2c1SC(N)=O**

conformer,shape,energy above the lowest (kJ/mol)
1,C1-C2-O3-C4 -82°; C2-O3-C4-O5 -2°; O3-C4-C6-C7 177°; C4-C6-C7-C8 -98°; C15-C16-S17-C18 74°; hydrogen bond N19-H···O5 2.03 Å,0.00
2,C1-C2-O3-C4 82°; C2-O3-C4-O5 0°; O3-C4-C6-C7 164°; C4-C6-C7-C8 -90°; C15-C16-S17-C18 75°; hydrogen bond N19-H···O5 2.01 Å,0.79
3,C1-C2-O3-C4 -177°; C2-O3-C4-O5 2°; O3-C4-C6-C7 -155°; C4-C6-C7-C8 94°; C15-C16-S17-C18 -58°; hydrogen bond N19-H···O5 1.90 Å,2.51
4,C1-C2-O3-C4 81°; C2-O3-C4-O5 5°; O3-C4-C6-C7 100°; C4-C6-C7-C8 -82°; C15-C16-S17-C18 63°; hydrogen bond N14-H···O20 2.21 Å; hydrogen bond N19-H···O5 1.93 Å,3.43
5,C1-C2-O3-C4 176°; C2-O3-C4-O5 2°; O3-C4-C6-C7 99°; C4-C6-C7-C8 -83°; C15-C16-S17-C18 63°; hydrogen bond N14-H···O20 2.19 Å; hydrogen bond N19-H···O5 1.94 Å,3.82

**O=C(C[C@@H]1CCc2ncncc21)[C@]12CCCCC[C@@H]1NCCCC2**

conformer,shape,energy above the lowest (kJ/mol)
1,O1-C2-C3-C4 13°; C2-C3-C4-C5 -169°; O1-C2-C13-C14 89°,0.00
2,O1-C2-C3-C4 -4°; C2-C3-C4-C5 -166°; O1-C2-C13-C14 -88°,3.51
3,O1-C2-C3-C4 -12°; C2-C3-C4-C5 -66°; O1-C2-C13-C14 97°,4.43
4,O1-C2-C3-C4 -3°; C2-C3-C4-C5 65°; O1-C2-C13-C14 88°,8.59
5,O1-C2-C3-C4 -10°; C2-C3-C4-C5 67°; O1-C2-C13-C14 93°,8.99